Relaxed molecules, computed positions (Å). Atoms in the order of the SMILES, hydrogens last

27
C12H13NO
C -3.08 -0.06 -3.46
O -3.67 -1.28 -3.06
C -3.14 -1.86 -1.96
C -2.12 -1.41 -1.20
C -1.69 -2.18 -0.06
C -0.69 -1.86 0.80
C 0.14 -0.68 0.72
C 1.11 -0.41 1.61
C 1.98 0.76 1.61
C 1.96 1.75 0.62
C 2.83 2.82 0.70
N 3.72 2.99 1.68
C 3.75 2.05 2.63
C 2.92 0.93 2.63
H -3.61 0.25 -4.35
H -3.18 0.70 -2.68
H -2.02 -0.20 -3.69
H -3.65 -2.79 -1.73
H -1.62 -0.49 -1.44
H -2.23 -3.10 0.13
H -0.49 -2.54 1.62
H -0.04 0.02 -0.09
H 1.27 -1.11 2.42
H 1.27 1.70 -0.21
H 2.81 3.59 -0.06
H 4.47 2.19 3.42
H 3.00 0.20 3.42

Bonds of each atom but hydrogen, with their lengths:
C1: O2 1.41, H15 1.08, H16 1.09, H17 1.09
O2: C1 1.41, C3 1.35
C3: O2 1.35, C4 1.35, H18 1.09
C4: C3 1.35, C5 1.44, H19 1.07
C5: C4 1.44, C6 1.36, H20 1.08
C6: C5 1.36, C7 1.44, H21 1.08
C7: C6 1.44, C8 1.34, H22 1.09
C8: C7 1.34, C9 1.46, H23 1.08
C9: C8 1.46, C10 1.40, C14 1.40
C10: C9 1.40, C11 1.38, H24 1.08
C11: C10 1.38, N12 1.33, H25 1.08
N12: C11 1.33, C13 1.34
C13: N12 1.34, C14 1.39, H26 1.08
C14: C9 1.40, C13 1.39, H27 1.08

Double bonds: C3=C4, C5=C6, C7=C8
Aromatic bonds: C9:C10, C9:C14, C10:C11, C11:N12, N12:C13, C13:C14

C3=C4 E: O2 and C5 on opposite sides
C5=C6 Z: C4 and C7 on the same side
C7=C8 E: C6 and C9 on opposite sides

SMILES: CO/C=C/C=C\C=C\c1ccncc1


20
C5H9NO5
C -2.84 -1.28 0.54
C -1.58 -0.46 0.58
O -1.55 0.62 1.15
C -0.38 -1.04 -0.12
C 0.96 -0.40 0.24
C 1.19 0.94 -0.42
O 0.99 0.82 -1.77
O 0.53 2.01 0.14
N 2.68 1.35 -0.22
O 3.26 0.97 0.78
O 3.15 2.08 -1.08
H -2.69 -2.18 1.14
H -3.67 -0.71 0.93
H -3.04 -1.61 -0.48
H -0.35 -2.10 0.10
H -0.56 -0.96 -1.20
H 1.76 -1.07 -0.08
H 1.06 -0.28 1.32
H 1.31 1.64 -2.17
H -0.24 1.66 0.63

Bonds of each atom but hydrogen, with their lengths:
C1: C2 1.50, H12 1.09, H13 1.08, H14 1.09
C2: C1 1.50, O3 1.22, C4 1.51
O3: C2 1.22
C4: C2 1.51, C5 1.53, H15 1.08, H16 1.10
C5: C4 1.53, C6 1.51, H17 1.09, H18 1.09
C6: C5 1.51, O7 1.37, O8 1.38, N9 1.56
O7: C6 1.37, H19 0.97
O8: C6 1.38, H20 0.98
N9: C6 1.56, O10 1.22, O11 1.22
O10: N9 1.22
O11: N9 1.22

Double bonds: C2=O3, N9=O10

SMILES: CC(=O)CCC(O)(O)[N+](=O)[O-]


21
C9H9NOS
C 3.46 -1.04 -1.02
S 2.61 0.13 0.04
O 1.97 -0.66 1.12
C 1.27 0.55 -1.12
C 0.44 -0.52 -1.75
C -0.09 0.08 -0.72
C -1.17 0.29 0.21
C -2.43 -0.25 -0.03
C -3.44 -0.01 0.89
N -3.27 0.72 2.01
C -2.06 1.22 2.23
C -0.98 1.04 1.37
H 4.30 -1.44 -0.46
H 3.80 -0.54 -1.92
H 2.76 -1.85 -1.26
H 1.43 1.52 -1.60
H 0.40 -1.25 -2.53
H -2.63 -0.84 -0.91
H -4.43 -0.41 0.73
H -1.94 1.79 3.14
H -0.01 1.45 1.60

Bonds of each atom but hydrogen, with their lengths:
C1: S2 1.79, H13 1.09, H14 1.08, H15 1.10
S2: C1 1.79, O3 1.48, C4 1.82
O3: S2 1.48
C4: S2 1.82, C5 1.49, C6 1.49, H16 1.09
C5: C4 1.49, C6 1.30, H17 1.07
C6: C4 1.49, C5 1.30, C7 1.44
C7: C6 1.44, C8 1.39, C12 1.39
C8: C7 1.39, C9 1.39, H18 1.08
C9: C8 1.39, N10 1.35, H19 1.08
N10: C9 1.35, C11 1.33
C11: N10 1.33, C12 1.39, H20 1.08
C12: C7 1.39, C11 1.39, H21 1.08

Double bonds: S2=O3, C5=C6
Aromatic bonds: C7:C8, C7:C12, C8:C9, C9:N10, N10:C11, C11:C12

SMILES: C[S@](=O)[C@H]1C=C1c1ccncc1


12
C4H6O2
O -1.04 -1.23 -2.32
C -1.34 -0.85 -1.05
C -0.48 -0.68 -0.07
C 0.39 -0.45 0.88
C 1.00 0.90 1.12
O 0.68 1.85 0.13
H -0.09 -1.32 -2.40
H -2.40 -0.71 -0.91
H 0.68 -1.24 1.57
H 0.70 1.25 2.11
H 2.09 0.81 1.13
H -0.19 1.65 -0.20

Bonds of each atom but hydrogen, with their lengths:
O1: C2 1.36, H7 0.96
C2: O1 1.36, C3 1.31, H8 1.08
C3: C2 1.31, C4 1.31
C4: C3 1.31, C5 1.50, H9 1.09
C5: C4 1.50, O6 1.41, H10 1.09, H11 1.09
O6: C5 1.41, H12 0.95

Double bonds: C2=C3, C3=C4

SMILES: OC=C=CCO